# Bond lengths and angles, computed (isolated molecules, atoms numbered as in the SMILES, hydrogens last)

## CC(=O)N[C@@H]1C[C@@H]2CCS[C@@H]2[C@@H](N)[C@H]1CCCc1csnc1N

bond     length (Å)
C1-C2    1.509
C2=O3    1.225
C2-N4    1.351
N4-C5    1.457
C5-C6    1.523
C6-C7    1.525
C7-C8    1.526
C8-C9    1.530
C9-S10   1.826
S10-C11  1.828
C11-C12  1.526
C12-N13  1.466
C12-C14  1.533
C14-C15  1.533
C15-C16  1.533
C16-C17  1.534
C17-C18  1.501
C18:C19  1.367
C19:S20  1.699
S20:N21  1.649
N21:C22  1.320
C22-N23  1.375
C14-C5   1.535
C22:C18  1.439
C11-C7   1.528
C1-H24   1.087
C1-H25   1.088
C1-H26   1.089
N4-H27   1.005
C5-H28   1.090
C6-H29   1.096
C6-H30   1.092
C7-H31   1.091
C8-H32   1.091
C8-H33   1.091
C9-H34   1.087
C9-H35   1.089
C11-H36  1.093
C12-H37  1.099
N13-H38  1.012
N13-H39  1.012
C14-H40  1.096
C15-H41  1.089
C15-H42  1.094
C16-H43  1.093
C16-H44  1.091
C17-H45  1.092
C17-H46  1.091
C19-H47  1.079
N23-H48  1.005
N23-H49  1.009

angle       value (degrees)
C1-C2-O3    121.1
C1-C2-N4    115.6
O3-C2-N4    123.2
C2-N4-C5    124.6
N4-C5-C6    108.2
N4-C5-C14   113.1
C6-C5-C14   110.4
C5-C6-C7    112.7
C6-C7-C8    111.6
C6-C7-C11   112.0
C8-C7-C11   104.9
C7-C8-C9    107.4
C8-C9-S10   106.4
C9-S10-C11  94.0

## C#C[C@@]1([C@@H](O)OC(=O)[C@]2(N)CCC[C@@H]2C(=O)O)C[C@@H](C#N)[C@@H]1NN

bond     length (Å)
C1#C2    1.206
C2-C3    1.454
C3-C4    1.533
C4-O5    1.371
C4-O6    1.450
O6-C7    1.339
C7=O8    1.203
C7-C9    1.530
C9-N10   1.463
C9-C11   1.536
C11-C12  1.531
C12-C13  1.548
C13-C14  1.533
C14-C15  1.512
C15=O16  1.206
C15-O17  1.335
C3-C18   1.557
C18-C19  1.546
C19-C20  1.453
C20#N21  1.157
C19-C22  1.550
C22-N23  1.450
N23-N24  1.427
C22-C3   1.571
C14-C9   1.540
C1-H25   1.062
C4-H26   1.089
O5-H27   0.982
N10-H28  1.014
N10-H29  1.013
C11-H30  1.093
C11-H31  1.089
C12-H32  1.088
C12-H33  1.090
C13-H34  1.088
C13-H35  1.086
C14-H36  1.096
O17-H37  0.983
C18-H38  1.086
C18-H39  1.086
C19-H40  1.088
C22-H41  1.095
N23-H42  1.018
N24-H43  1.017
N24-H44  1.011

angle       value (degrees)
C1-C2-C3    177.4
C2-C3-C4    111.4
C2-C3-C18   114.4
C2-C3-C22   115.7
C4-C3-C18   110.7
C4-C3-C22   114.6
C18-C3-C22  88.1
C3-C4-O5    113.6
C3-C4-O6    105.8
O5-C4-O6    110.8
C4-O6-C7    115.8
O6-C7-O8    125.0
O6-C7-C9    113.2
O8-C7-C9    121.8

## C#C[C@@]1([C@@H](O)OC(=O)[C@]2(N)CCC[C@H]2C(=O)O)C[C@@H](C#N)[C@@H]1NN

bond     length (Å)
C1#C2    1.206
C2-C3    1.453
C3-C4    1.538
C4-O5    1.378
C4-O6    1.438
O6-C7    1.359
C7=O8    1.199
C7-C9    1.524
C9-N10   1.450
C9-C11   1.536
C11-C12  1.541
C12-C13  1.544
C13-C14  1.537
C14-C15  1.501
C15=O16  1.205
C15-O17  1.346
C3-C18   1.558
C18-C19  1.549
C19-C20  1.454
C20#N21  1.157
C19-C22  1.546
C22-N23  1.448
N23-N24  1.428
C22-C3   1.567
C14-C9   1.534
C1-H25   1.062
C4-H26   1.087
O5-H27   0.974
N10-H28  1.013
N10-H29  1.012
C11-H30  1.090
C11-H31  1.091
C12-H32  1.087
C12-H33  1.089
C13-H34  1.087
C13-H35  1.087
C14-H36  1.092
O17-H37  0.966
C18-H38  1.086
C18-H39  1.086
C19-H40  1.088
C22-H41  1.096
N23-H42  1.013
N24-H43  1.018
N24-H44  1.012

angle       value (degrees)
C1-C2-C3    179.1
C2-C3-C4    110.8
C2-C3-C18   115.6
C2-C3-C22   115.3
C4-C3-C18   110.9
C4-C3-C22   114.7
C18-C3-C22  87.8
C3-C4-O5    113.1
C3-C4-O6    108.2
O5-C4-O6    108.9
C4-O6-C7    117.3
O6-C7-O8    123.9
O6-C7-C9    111.6
O8-C7-C9    124.4